**Isomers of C11H17F3N2OS (calculated, isolated molecules, 298.15 K, ±0.03 eV)**

isomer: enthalpy above the lowest of these (eV)
N[C@H]1CCN[C@H]2CSC[C@H]3[C@H](OC(F)(F)F)C[C@]132: 0.003
CC(C)(C)[C@H](OC(F)(F)F)C(C)(C)c1nncs1: 0.000